Tautomers, calculated (isolated molecules, 298.15 K, machine-learned potential, ±0.018 eV)

tautomer A: tautomer B | ΔH (A to B) (eV) | ΔG (A to B) (eV)
C=NC(=O)C=C(O)OC: C=NC(=O)CC(=O)OC | -0.322 | -0.376
C=NC(O)=CC(=O)OC: C=NC(=O)CC(=O)OC | -0.033 | -0.090
NC(O)C(=O)C(=O)CF: NC(=O)C(O)C(=O)CF | -0.994 | -0.942
NC(=O)C(O)C(O)=CF: NC(=O)C(O)C(=O)CF | -0.403 | -0.405
NC(O)=C(O)C(O)=CF: NC(=O)C(O)C(=O)CF | -1.327 | -1.316
NC(O)C(=O)C(O)=CF: NC(=O)C(O)C(=O)CF | -1.012 | -1.009
OC1=CCC(F)CC1: O=C1CCC(F)CC1 | -0.415 | -0.418
CC(O)=CC=CN=[N+]=[N-]: CC(=O)CC=CN=[N+]=[N-] | -0.239 | -0.291
CC(=O)C=CC=N[NH+]=[N-]: CC(=O)CC=CN=[N+]=[N-] | -1.277 | -1.270
C=C(O)C=CC=N[NH+]=[N-]: CC(=O)CC=CN=[N+]=[N-] | -1.651 | -1.673
C=C(O)CC=CN=[N+]=[N-]: CC(=O)CC=CN=[N+]=[N-] | -0.506 | -0.562